Conformers, calculated (isolated molecules, atoms numbered as in the SMILES, hydrogens last, from a machine-learned potential, ±0.4 kJ/mol)

O=C(N[C@@H]1C[C@@H]2NCNC[C@H]2N1)c1cccnc1N/C=N\O:

| conformer | shape | energy above the lowest (kJ/mol) |
| --- | --- | --- |
| 1 | O1-C2-N3-C4 6°; C2-N3-C4-C5 -72°; O1-C2-C13-C14 159°; N17-C18-N19-C20 3°; C18-N19-C20-N21 -179°; C5 on C6 equatorial; N12 on C11 equatorial; hydrogen bond N19-H···O1 1.89 Å | 0.00 |
| 2 | O1-C2-N3-C4 -4°; C2-N3-C4-C5 -180°; O1-C2-C13-C14 34°; N17-C18-N19-C20 0°; C18-N19-C20-N21 -177°; C5 on C6 equatorial; N12 on C11 equatorial | 5.82 |
| 3 | O1-C2-N3-C4 4°; C2-N3-C4-C5 -76°; O1-C2-C13-C14 158°; N17-C18-N19-C20 2°; C18-N19-C20-N21 -178°; C5 on C6 equatorial; N12 on C11 equatorial; hydrogen bond N19-H···O1 1.89 Å | 10.87 |
| 4 | O1-C2-N3-C4 -3°; C2-N3-C4-C5 -65°; O1-C2-C13-C14 32°; N17-C18-N19-C20 -1°; C18-N19-C20-N21 -173°; C5 on C6 equatorial; N12 on C11 equatorial | 17.79 |
| 5 | O1-C2-N3-C4 -165°; C2-N3-C4-C5 -138°; O1-C2-C13-C14 54°; N17-C18-N19-C20 -145°; C18-N19-C20-N21 177°; C5 on C6 equatorial; N12 on C11 equatorial | 34.17 |

O=C(N[C@@H]1C[C@H]2NCNC[C@@H]2N1)c1cccnc1N/C=N/O:

| conformer | shape | energy above the lowest (kJ/mol) |
| --- | --- | --- |
| 1 | O1-C2-N3-C4 10°; C2-N3-C4-C5 -174°; O1-C2-C13-C14 119°; N17-C18-N19-C20 143°; C18-N19-C20-N21 3°; C5 on C6 equatorial; N12 on C11 equatorial; hydrogen bond O22-H···N12 1.95 Å | 0.00 |
| 2 | O1-C2-N3-C4 148°; C2-N3-C4-C5 -51°; O1-C2-C13-C14 140°; N17-C18-N19-C20 0°; C18-N19-C20-N21 -174°; C5 on C6 equatorial; N12 on C11 equatorial; hydrogen bond N19-H···O1 1.98 Å | 5.18 |
| 3 | O1-C2-N3-C4 3°; C2-N3-C4-C5 -81°; O1-C2-C13-C14 158°; N17-C18-N19-C20 4°; C18-N19-C20-N21 6°; C5 on C6 equatorial; N12 on C11 equatorial; hydrogen bond N19-H···O1 1.82 Å | 6.03 |
| 4 | O1-C2-N3-C4 4°; C2-N3-C4-C5 -78°; O1-C2-C13-C14 -177°; N17-C18-N19-C20 -1°; C18-N19-C20-N21 -2°; C5 on C6 equatorial; N12 on C11 equatorial; hydrogen bond N19-H···O1 1.77 Å | 7.13 |
| 5 | O1-C2-N3-C4 3°; C2-N3-C4-C5 -79°; O1-C2-C13-C14 127°; N17-C18-N19-C20 154°; C18-N19-C20-N21 -176°; C5 on C6 equatorial; N12 on C11 equatorial | 15.51 |